## Enthalpies of isomers (calculated, isolated molecules, 298.15 K, from a machine-learned potential, ±0.011 eV)

### C15H31NO2Si

isomer: enthalpy above the lowest of these (eV)
CCO[C@H]1C[C@]2([Si](C)(C)C)COCC[C@@H]2CCCN1: 0.157
CCO[C@H]1C[C@]2([Si](C)(C)C)COCC[C@H]2CCCN1: 0.031
CCO[C@H]1C[C@@]2([Si](C)(C)C)COCC[C@@H]2CCCN1: 0.000
CCO[C@H]1C[C@@]2([Si](C)(C)C)COCC[C@H]2CCCN1: 0.120

### C6H9NO5

COCC(=O)O/N=C/OC(C)=O: 0.052
COCC(=O)O/N=C\OC(C)=O: 0.000